## Computed bond strengths (isolated molecules, 298.15 K, some bonds left out, machine-learned potential, ±2 kJ/mol)

### CC(=[N+]=[N-])S(C)(=O)=O

bond	radicals formed	bond dissociation enthalpy (kJ/mol)
C-S	CC(=[N+]=[N-])[S](=O)=O + [CH3]	297.1
C-H	[CH2]C(=[N+]=[N-])S(C)(=O)=O + [H]	332.5
C-C	[CH3] + CS(=O)(=O)[C]=[N+]=[N-]	375.8
C-H	[CH2]S(=O)(=O)C(C)=[N+]=[N-] + [H]	429.3

### CC(=[N+]=[N-])[N+](=O)[O-]

bond	radicals formed	bond dissociation enthalpy (kJ/mol)
C-H	[CH2]C(=[N+]=[N-])[N+](=O)[O-] + [H]	374.2
C-C	[CH3] + [N-]=[N+]=[C][N+](=O)[O-]	407.5

### CC(=[N+]=[N-])c1ccc(C#N)cc1

bond	radicals formed	bond dissociation enthalpy (kJ/mol)
C-H	[CH2]C(=[N+]=[N-])c1ccc(C#N)cc1 + [H]	327.5
C-C	[CH3] + N#Cc1ccc([C]=[N+]=[N-])cc1	358.6
C-H	CC(=[N+]=[N-])c1[c]cc(C#N)cc1 + [H]	473.8
C-H	CC(=[N+]=[N-])c1c[c]c(C#N)cc1 + [H]	478.2
C-C	CC(=[N+]=[N-])c1cc[c]cc1 + [C]#N	565.2

### CC(=[N+]=[N-])c1ccc(C)cc1

bond	radicals formed	bond dissociation enthalpy (kJ/mol)
C-H	[CH2]C(=[N+]=[N-])c1ccc(C)cc1 + [H]	319.8
C-C	[CH3] + Cc1ccc([C]=[N+]=[N-])cc1	347.0
C-H	[CH2]c1ccc(C(C)=[N+]=[N-])cc1 + [H]	366.2
C-C	CC(=[N+]=[N-])c1cc[c]cc1 + [CH3]	433.8
C-H	CC(=[N+]=[N-])c1c[c]c(C)cc1 + [H]	469.8
C-H	CC(=[N+]=[N-])c1[c]cc(C)cc1 + [H]	470.5

### CC(=[N+]=[N-])c1ccc(Cl)cc1

bond	radicals formed	bond dissociation enthalpy (kJ/mol)
C-H	[CH2]C(=[N+]=[N-])c1ccc(Cl)cc1 + [H]	322.0
C-C	[CH3] + [N-]=[N+]=[C]c1ccc(Cl)cc1	350.6
C-Cl	CC(=[N+]=[N-])c1cc[c]cc1 + [Cl]	407.6
C-H	CC(=[N+]=[N-])c1[c]cc(Cl)cc1 + [H]	472.1
C-H	CC(=[N+]=[N-])c1c[c]c(Cl)cc1 + [H]	478.2

### CC(=[N+]=[N-])c1ccc(F)cc1

bond	radicals formed	bond dissociation enthalpy (kJ/mol)
C-H	[CH2]C(=[N+]=[N-])c1ccc(F)cc1 + [H]	319.8
C-C	[CH3] + [N-]=[N+]=[C]c1ccc(F)cc1	347.9
C-H	CC(=[N+]=[N-])c1[c]cc(F)cc1 + [H]	473.9
C-H	CC(=[N+]=[N-])c1c[c]c(F)cc1 + [H]	481.4
C-F	CC(=[N+]=[N-])c1cc[c]cc1 + [F]	529.3

### CC(C#N)=[N+]=[N-]

bond	radicals formed	bond dissociation enthalpy (kJ/mol)
C-C	[CH3] + N#C[C]=[N+]=[N-]	367.3
C-H	[CH2]C(C#N)=[N+]=[N-] + [H]	369.3

### CC(C)(C)CC=[N+]=[N-]

bond	radicals formed	bond dissociation enthalpy (kJ/mol)
C-C	C[C](C)C + [CH2]C=[N+]=[N-]	290.4
C-H	CC(C)(C)[CH]C=[N+]=[N-] + [H]	327.1
C-C	[CH2]C(C)(C)C + [CH]=[N+]=[N-]	365.2
C-C	[CH3] + C[C](C)CC=[N+]=[N-]	368.4
C-H	CC(C)(C)C[C]=[N+]=[N-] + [H]	397.1
C-H	[CH2]C(C)(C)CC=[N+]=[N-] + [H]	428.4